# Calculated isomers (isolated molecules, 298.15 K, from a machine-learned potential, ±0.3 kcal/mol)

## C8H18OSi

isomer	enthalpy above the lowest of these (kcal/mol)
C/C(=C/[Si](C)(C)C)CCO	0.2
C/C(=C\[Si](C)(C)C)CCO	0.0

## C13H14N4O3S

isomer	enthalpy above the lowest of these (kcal/mol)
CS[C@@H](C)c1cc2nonc2cc1[C@@H](C)Oc1nnco1	0.2
CS[C@@H](C)c1cc2nonc2cc1[C@H](C)Oc1nnco1	0.0

## C14H16O2

isomer	enthalpy above the lowest of these (kcal/mol)
C=CC(C=C)O/C=C/c1ccc(OC)cc1	1.0
C=CC(C=C)O/C=C\c1ccc(OC)cc1	0.0